# Effects of one substituent (computed, gas phase, 298.15 K, from a machine-learned potential, ±0.5 kcal/mol)

## Addition of bromine to the C=C bond with BrBr

substituent,molecule,product,reaction enthalpy (kcal/mol)
H,SC1C=CC1,SC1CC(Br)C1Br,-34.0
ethyl,CCC1=CC(S)C1,CCC1(Br)CC(S)C1Br,-33.4
chloromethyl,SC1C=C(CCl)C1,SC1CC(Br)(CCl)C1Br,-32.6
difluoromethyl,FC(F)C1=CC(S)C1,FC(F)C1(Br)CC(S)C1Br,-32.3
formyl,O=CC1=CC(S)C1,O=CC1(Br)CC(S)C1Br,-29.2
trifluoromethoxy,FC(F)(F)OC1=CC(S)C1,FC(F)(F)OC1(Br)CC(S)C1Br,-27.8
2-furyl,SC1C=C(c2ccco2)C1,SC1CC(Br)(c2ccco2)C1Br,-27.1

## Bond dissociation enthalpy

substituent,molecule,product,bond dissociation enthalpy (kcal/mol)
chloro,CC(=O)NC(=O)NCl,CC(=O)N[C]=O + [NH]Cl,83.3
2-hydroxyethyl,CC(=O)NC(=O)NCCO,CC(=O)N[C]=O + [NH]CCO,100.8
hydroxymethyl,CC(=O)NC(=O)NCO,CC(=O)N[C]=O + [NH]CO,101.3
H,CC(=O)NC(N)=O,CC(=O)N[C]=O + [NH2],102.7
methoxycarbonyl,COC(=O)NC(=O)NC(C)=O,COC([NH])=O + CC(=O)N[C]=O,103.7
carbamoyl,CC(=O)NC(=O)NC(N)=O,CC(=O)N[C]=O + [NH]C(N)=O,104.9

substituent,molecule,product,bond dissociation enthalpy (kcal/mol)
methoxy,COc1c[nH]c(OC)n1,COC1=C[N]C(OC)=N1 + [H],76.9
mercapto,COc1c[nH]c(S)n1,COC1=C[N]C(S)=N1 + [H],77.8
phenyl,COc1c[nH]c(-c2ccccc2)n1,COC1=C[N]C(c2ccccc2)=N1 + [H],78.8
acetamido,COc1c[nH]c(NC(C)=O)n1,COC1=C[N]C(NC(C)=O)=N1 + [H],80.5
bromo,COc1c[nH]c(Br)n1,COC1=C[N]C(Br)=N1 + [H],81.8
tert-butyl,COc1c[nH]c(C(C)(C)C)n1,COC1=C[N]C(C(C)(C)C)=N1 + [H],81.9
methyl,COc1c[nH]c(C)n1,COC1=C[N]C(C)=N1 + [H],82.1
ethyl,CCc1nc(OC)c[nH]1,CCC1=NC(OC)=C[N]1 + [H],82.2
acetoxy,COc1c[nH]c(OC(C)=O)n1,COC1=C[N]C(OC(C)=O)=N1 + [H],82.8
ethynyl,C#Cc1nc(OC)c[nH]1,C#CC1=NC(OC)=C[N]1 + [H],82.9
trifluoromethyl,COc1c[nH]c(C(F)(F)F)n1,COC1=C[N]C(C(F)(F)F)=N1 + [H],86.4
methoxycarbonyl,COC(=O)c1nc(OC)c[nH]1,COC(=O)C1=NC(OC)=C[N]1 + [H],90.0